# Calculated isomers of C15H20 (isolated molecules, 298.15 K, machine-learned potential, ±3 kJ/mol)

isomer: enthalpy above the lowest of these (kJ/mol)
- c1c2c(cc3c1CCCC3)CCCCC2: 0
- Cc1ccc([C@@H]2C[C@H]3CCC[C@@H]2C3)cc1: 28
- c1ccc(C[C@@H]2CC[C@H](C3CC3)C2)cc1: 133
- C=C[C@@H](C)C[C@H](C=C)c1ccc(C)cc1: 158